**Reaction enthalpies from bond strengths, computed (isolated molecules, 298.15 K, bond dissociation enthalpies in kJ/mol, ±2 kJ/mol)**

Cc1ccccc1S(C)(=O)=O + hydrogen chloride (Cl) → CS(=O)(=O)c1ccccc1Cl + methane (C); broken C-C in Cc1ccccc1S(C)(=O)=O 434.4, Cl-H in hydrogen chloride (Cl) 431.1; formed C-Cl in CS(=O)(=O)c1ccccc1Cl 396.5, C-H in methane (C) 438.0; ΔH 865.5 - 834.5 = 31.0 kJ/mol

Cc1ccccc1[N+](=O)[O-] + bromine (BrBr) → Cc1c(Br)cccc1[N+](=O)[O-] + hydrogen bromide (Br); broken C-H in Cc1ccccc1[N+](=O)[O-] 473.2, Br-Br in bromine (BrBr) 192.5; formed C-Br in Cc1c(Br)cccc1[N+](=O)[O-] 336.8, H-Br in hydrogen bromide (Br) 364.7; ΔH 665.7 - 701.5 = -35.8 kJ/mol